Conformers (computed, gas phase, atoms numbered as in the SMILES, hydrogens last, ±0.1 kcal/mol)

c1ncc(C[C@H]2CS[C@H]3[C@@H](CO[C@H]4CCC[C@@H]34)C2)c2c1CCCS2

conformer	shape	energy above the lowest (kcal/mol)
1	C3-C4-C5-C6 -100°; C4-C5-C6-C7 65°; C5 on C6 equatorial; C17 on C9 equatorial; C11 on C10 equatorial; S8 on C9 equatorial; C18 on C10 equatorial; C14 on C13 equatorial; C16 on C17 axial	0.00
2	C3-C4-C5-C6 -99°; C4-C5-C6-C7 69°; C5 on C6 equatorial; C17 on C9 equatorial; C11 on C10 equatorial; S8 on C9 equatorial; C18 on C10 equatorial; C14 on C13 equatorial; C16 on C17 axial	0.12
3	C3-C4-C5-C6 -75°; C4-C5-C6-C7 174°; C5 on C6 equatorial; C17 on C9 equatorial; C11 on C10 equatorial; S8 on C9 equatorial; C18 on C10 equatorial; C14 on C13 equatorial; C16 on C17 axial	0.78
4	C3-C4-C5-C6 -76°; C4-C5-C6-C7 174°; C5 on C6 equatorial; C17 on C9 equatorial; C11 on C10 equatorial; S8 on C9 equatorial; C18 on C10 equatorial; C14 on C13 equatorial; C16 on C17 axial	0.96
5	C3-C4-C5-C6 -76°; C4-C5-C6-C7 173°; C5 on C6 equatorial; C17 on C9 equatorial; C11 on C10 equatorial; S8 on C9 equatorial; C18 on C10 equatorial; C14 on C13 equatorial; C16 on C17 axial	0.99

c1ncc(C[C@H]2CS[C@@H]3[C@H](CO[C@H]4CCC[C@@H]34)C2)c2c1CCCS2

conformer	shape	energy above the lowest (kcal/mol)
1	C3-C4-C5-C6 101°; C4-C5-C6-C7 166°	0.00
2	C3-C4-C5-C6 100°; C4-C5-C6-C7 177°	0.18
3	C3-C4-C5-C6 -75°; C4-C5-C6-C7 177°	0.56
4	C3-C4-C5-C6 -101°; C4-C5-C6-C7 66°	0.98
5	C3-C4-C5-C6 -84°; C4-C5-C6-C7 -65°	1.20

c1ncc(CCCC2CCCCCCC2)[nH]1

conformer	shape	energy above the lowest (kcal/mol)
1	C3-C4-C5-C6 116°; C4-C5-C6-C7 -63°; C5-C6-C7-C8 173°; C6-C7-C8-C9 -173°	0.00
2	C3-C4-C5-C6 115°; C4-C5-C6-C7 -55°; C5-C6-C7-C8 -58°; C6-C7-C8-C9 -58°	0.09
3	C3-C4-C5-C6 -111°; C4-C5-C6-C7 -180°; C5-C6-C7-C8 176°; C6-C7-C8-C9 -172°	0.27
4	C3-C4-C5-C6 94°; C4-C5-C6-C7 60°; C5-C6-C7-C8 60°; C6-C7-C8-C9 -174°	0.29
5	C3-C4-C5-C6 31°; C4-C5-C6-C7 60°; C5-C6-C7-C8 55°; C6-C7-C8-C9 -176°	0.90

c1ncc(CCCN2CCOC2)[nH]1

conformer	shape	energy above the lowest (kcal/mol)
1	C3-C4-C5-C6 -105°; C4-C5-C6-C7 -51°; C5-C6-C7-N8 -48°; C6-C7-N8-C9 -177°; hydrogen bond N13-H···N8 2.19 Å	0.00
2	C3-C4-C5-C6 -104°; C4-C5-C6-C7 -51°; C5-C6-C7-N8 -48°; C6-C7-N8-C9 -66°; hydrogen bond N13-H···N8 2.23 Å	0.20
3	C3-C4-C5-C6 -120°; C4-C5-C6-C7 -85°; C5-C6-C7-N8 69°; C6-C7-N8-C9 67°; hydrogen bond N13-H···N8 2.03 Å	0.20
4	C3-C4-C5-C6 -122°; C4-C5-C6-C7 -89°; C5-C6-C7-N8 68°; C6-C7-N8-C9 78°; hydrogen bond N13-H···N8 2.00 Å	0.40
5	C3-C4-C5-C6 -122°; C4-C5-C6-C7 -87°; C5-C6-C7-N8 69°; C6-C7-N8-C9 -176°; hydrogen bond N13-H···N8 2.02 Å	0.47

c1ncc(CNC2CCCCCC2)nn1

conformer	shape	energy above the lowest (kcal/mol)
1	C3-C4-C5-N6 -139°; C4-C5-N6-C7 64°; C5-N6-C7-C8 82°	0.00
2	C3-C4-C5-N6 60°; C4-C5-N6-C7 -176°; C5-N6-C7-C8 -159°	0.16
3	C3-C4-C5-N6 -66°; C4-C5-N6-C7 -177°; C5-N6-C7-C8 -65°	0.32
4	C3-C4-C5-N6 -77°; C4-C5-N6-C7 -178°; C5-N6-C7-C8 169°	0.36
5	C3-C4-C5-N6 -143°; C4-C5-N6-C7 64°; C5-N6-C7-C8 -158°	0.78

c1ncc(CNCCOc2cncnn2)nn1

conformer	shape	energy above the lowest (kcal/mol)
1	C3-C4-C5-N6 -106°; C4-C5-N6-C7 -178°; C5-N6-C7-C8 -79°; N6-C7-C8-O9 -64°; C7-C8-O9-C10 93°	0.00
2	C3-C4-C5-N6 -142°; C4-C5-N6-C7 82°; C5-N6-C7-C8 -62°; N6-C7-C8-O9 -63°; C7-C8-O9-C10 153°	0.98
3	C3-C4-C5-N6 53°; C4-C5-N6-C7 63°; C5-N6-C7-C8 64°; N6-C7-C8-O9 -68°; C7-C8-O9-C10 -77°	1.31
4	C3-C4-C5-N6 -62°; C4-C5-N6-C7 178°; C5-N6-C7-C8 175°; N6-C7-C8-O9 -62°; C7-C8-O9-C10 -83°	2.19
5	C3-C4-C5-N6 38°; C4-C5-N6-C7 -176°; C5-N6-C7-C8 -178°; N6-C7-C8-O9 -60°; C7-C8-O9-C10 91°	2.19